Enthalpies of homolysis of Cc1ccc2c(C)snc2c1 (calculated, isolated molecules, 298.15 K, ±0.5 kcal/mol)

{"bond": "C-H", "radicals_formed": "[CH2]c1snc2cc(C)ccc12 + [H]", "enthalpy_of_homolysis_kcal_per_mol": 84.1}
{"bond": "C-H", "radicals_formed": "[CH2]c1ccc2c(C)snc2c1 + [H]", "enthalpy_of_homolysis_kcal_per_mol": 88.2}
{"bond": "C-C", "radicals_formed": "[CH3] + Cc1snc2c[c]ccc12", "enthalpy_of_homolysis_kcal_per_mol": 103.6}
{"bond": "C-C", "radicals_formed": "Cc1ccc2[c]snc2c1 + [CH3]", "enthalpy_of_homolysis_kcal_per_mol": 108.9}
{"bond": "C-H", "radicals_formed": "Cc1c[c]c2c(C)snc2c1 + [H]", "enthalpy_of_homolysis_kcal_per_mol": 112.8}
{"bond": "C-H", "radicals_formed": "Cc1[c]cc2c(C)snc2c1 + [H]", "enthalpy_of_homolysis_kcal_per_mol": 112.8}
{"bond": "C-H", "radicals_formed": "Cc1[c]c2nsc(C)c2cc1 + [H]", "enthalpy_of_homolysis_kcal_per_mol": 114.7}